Isomers, calculated (gas phase, 298.15 K, machine-learned potential, ±0.3 kcal/mol):

**C7H11NO3**

isomer,relative enthalpy (kcal/mol)
O=C(O)C/N=C/C=C/CCO,0.0
O=C(O)C/N=C/C=C\CCO,0.6
O=C(O)C/N=C\C=C\CCO,2.1
O=C(O)C/N=C\C=C/CCO,2.8

**C17H27N3O3S**

isomer,relative enthalpy (kcal/mol)
COC(=O)[C@@]12C[C@](N(C)c3ncno3)(C(C)(C)C)CC[C@@H]1CCS2,0.0
COC(=O)[C@@]12C[C@@](N(C)c3ncno3)(C(C)(C)C)CC[C@@H]1CCS2,0.4
COC(=O)[C@@]12C[C@](N(C)c3ncno3)(C(C)(C)C)CC[C@H]1CCS2,3.2
COC(=O)[C@@]12C[C@@](N(C)c3ncno3)(C(C)(C)C)CC[C@H]1CCS2,4.3

**C13H15NO3**

isomer,relative enthalpy (kcal/mol)
C=C(CO/C=C\CC)c1ccc([N+](=O)[O-])cc1,0.0
C=C(CO/C=C/CC)c1ccc([N+](=O)[O-])cc1,0.9

**C6H10O3**

isomer,relative enthalpy (kcal/mol)
O=C(O)OC1CCCC1,0.0
O=C(O)[C@@H]1CCCOC1,10.3
C[C@@]1(C(=O)O)CCOC1,12.5
C=C[C@@H](O)C(=O)OCC,27.7
COC(=O)C1(O)CCC1,30.0
COC(=O)[C@@H](O)C1CC1,35.3

**C9H14O4**

isomer,relative enthalpy (kcal/mol)
COC(=O)[C@@H]1CCC[C@@H]1OC(C)=O,0.0
COC(=O)[C@@H]1CCC[C@H]1OC(C)=O,0.2

**C13H12S**

isomer,relative enthalpy (kcal/mol)
C#C[C@@H]1CC[C@@]1(C)C#Cc1cccs1,0.0
C#C[C@@H]1CC[C@]1(C)C#Cc1cccs1,0.4